**Calculated bond strengths (isolated molecules, 298.15 K, ±1.9 kJ/mol)**

NC(=O)CC#CCC(=O)O

bond: radicals formed, bond dissociation enthalpy (kJ/mol)
- C-C: [CH2]C(N)=O + [C]#CCC(=O)O, 525.6
- C-C: [C]#CCC(N)=O + [CH2]C(=O)O, 509.4
- N-H: [NH]C(=O)CC#CCC(=O)O + hydrogen atom ([H]), 485.4
- O-H: NC(=O)CC#CCC([O])=O + hydrogen atom ([H]), 465.3
- C-O: NC(=O)CC#CC[C]=O + hydroxyl radical ([OH]), 461.6
- C-N: amino radical ([NH2]) + O=[C]CC#CCC(=O)O, 435.7
- C-H: NC(=O)[CH]C#CCC(=O)O + hydrogen atom ([H]), 363.5
- C-H: NC(=O)CC#C[CH]C(=O)O + hydrogen atom ([H]), 355.7
- C-C: [CH2]C#CCC(N)=O + O=[C]O, 343.3
- C-C: N[C]=O + [CH2]C#CCC(=O)O, 334.1

NCC#CC1CO1

- C-C: [C]#CCN + [CH]1CO1, 534.7
- C-C: [CH2]N + [C]#CC1CO1, 491.0
- C-H: NCC#CC1[CH]O1 + hydrogen atom ([H]), 433.9
- N-H: [NH]CC#CC1CO1 + hydrogen atom ([H]), 424.3
- C-H: NCC#C[C]1CO1 + hydrogen atom ([H]), 406.6
- C-H: N[CH]C#CC1CO1 + hydrogen atom ([H]), 338.5
- C-N: amino radical ([NH2]) + [CH2]C#CC1CO1, 306.0

NCC#CCCc1ccccc1

- C-C: [C]#CCN + [CH2]Cc1ccccc1, 522.6
- C-C: [CH2]N + [C]#CCCc1ccccc1, 488.1
- C-H: NCC#CCCc1cc[c]cc1 + hydrogen atom ([H]), 472.4
- C-H: NCC#CCCc1[c]cccc1 + hydrogen atom ([H]), 470.7
- C-H: NCC#CCCc1c[c]ccc1 + hydrogen atom ([H]), 470.3
- C-C: [CH2]CC#CCN + phenyl radical ([c]1ccccc1), 435.2
- N-H: [NH]CC#CCCc1ccccc1 + hydrogen atom ([H]), 421.1
- C-H: NCC#CC[CH]c1ccccc1 + hydrogen atom ([H]), 377.5
- C-H: NCC#C[CH]Cc1ccccc1 + hydrogen atom ([H]), 369.2
- C-H: N[CH]C#CCCc1ccccc1 + hydrogen atom ([H]), 342.5
- C-N: amino radical ([NH2]) + [CH2]C#CCCc1ccccc1, 308.9
- C-C: [CH2]C#CCN + benzyl radical ([CH2]c1ccccc1), 278.6

NCC#CCCl

- C-C: [C]#CCN + [CH2]Cl, 500.1
- C-C: [CH2]N + [C]#CCCl, 492.3
- N-H: [NH]CC#CCCl + hydrogen atom ([H]), 424.4
- C-H: NCC#C[CH]Cl + hydrogen atom ([H]), 363.9
- C-H: N[CH]C#CCCl + hydrogen atom ([H]), 337.3
- C-N: amino radical ([NH2]) + [CH2]C#CCCl, 307.9
- C-Cl: [CH2]C#CCN + chlorine atom ([Cl]), 292.6

NCCC#CCCO

- C-C: [C]#CCCN + [CH2]CO, 525.3
- C-C: [CH2]CN + [C]#CCCO, 524.9
- O-H: NCCC#CCC[O] + hydrogen atom ([H]), 443.6
- N-H: [NH]CCC#CCCO + hydrogen atom ([H]), 415.7
- C-O: [CH2]CC#CCCN + hydroxyl radical ([OH]), 402.6
- C-H: NCCC#CC[CH]O + hydrogen atom ([H]), 400.8
- C-H: N[CH]CC#CCCO + hydrogen atom ([H]), 392.6
- C-H: NC[CH]C#CCCO + hydrogen atom ([H]), 376.2
- C-H: NCCC#C[CH]CO + hydrogen atom ([H]), 375.1
- C-N: amino radical ([NH2]) + [CH2]CC#CCCO, 365.1
- C-C: [CH2]C#CCCN + [CH2]O, 320.0
- C-C: [CH2]N + [CH2]C#CCCO, 301.8